# Electron affinities of radicals (calculated, isolated molecules, 298.15 K, from a machine-learned potential, ±0.4 kcal/mol)

radical,anion,electron affinity (kcal/mol)
[NH]C(=O)C1C=CC1,[NH-]C(=O)C1C=CC1,66.1
NC(=O)[C]1C=CC1,NC(=O)[C-]1C=CC1,30.6
O=C[C](S)CCF,O=C[C-](S)CCF,48.1
O=CC([S])CCF,O=CC([S-])CCF,64.4
C=COC(=O)[CH]S(C)=O,C=COC(=O)[CH-]S(C)=O,66.8
[CH2]S(=O)CC(=O)OC=C,C=COC(=O)CS([CH2-])=O,49.1